Computed electron affinities of radicals (gas phase, 298.15 K, ±2 kJ/mol)

radical	anion	electron affinity (kJ/mol)
[CH2]C(=O)OCC(=N)C=C	C=CC(=N)COC([CH2-])=O	203.3